## Computed geometry (isolated molecules, Å, at the energy minimum)

26
C12H12OS
C 1.372 -0.143 -2.504
H -0.648 -0.478 -0.482
C -1.675 2.283 2.287
H -2.032 3.278 2.062
C -0.693 0.199 1.544
C -1.153 1.489 1.273
H 2.743 -1.033 -3.907
C 1.714 -0.674 -3.892
O 0.662 0.815 -2.330
S 2.110 -1.075 -1.198
H -0.131 -1.687 0.690
C -1.743 1.796 3.589
H -0.625 -3.437 -4.772
H -2.150 2.412 4.378
H -1.102 1.865 0.258
C -0.088 -0.626 0.442
H 1.617 0.158 -4.588
H 1.433 0.851 0.004
H 1.986 -0.452 1.066
C 0.044 -2.649 -4.530
C -0.765 -0.279 2.850
H -1.341 0.126 4.877
H -0.416 -1.280 3.071
C -1.288 0.513 3.869
C 1.363 -0.217 0.203
C 0.805 -1.756 -4.260

Structure: C#CCC(=O)SCCc1ccccc1

30
C7H10ClF3N2O5S2
O -1.483 -0.741 0.597
C -0.206 -0.097 0.682
F -3.485 -1.295 1.116
F -3.139 0.762 0.617
H 1.369 1.204 -4.414
H -1.062 -1.921 3.010
O 0.887 2.059 1.041
S 0.608 -0.636 2.275
H 1.017 2.027 -2.921
F -2.437 -0.013 2.490
N 0.911 1.231 -3.522
C -0.308 1.442 0.648
S -0.673 1.840 -1.086
H -1.303 -0.382 -1.801
C 0.274 0.114 -3.105
O 1.974 -0.928 2.022
N -0.104 -2.018 2.707
H 0.056 -2.774 2.055
H -1.134 1.785 1.266
H 2.314 -0.448 -1.746
C 1.972 -0.114 -0.769
Cl 0.429 -2.306 -0.787
C -2.612 -0.307 1.200
H 2.579 -0.581 -0.006
H 2.078 0.965 -0.695
H 0.910 2.041 2.006
O 0.232 0.356 3.232
O 0.186 -0.898 -3.770
C -0.362 0.154 -1.715
C 0.511 -0.521 -0.630

Structure: C[C@]1(Cl)[C@H](C(N)=O)S[C@H](O)[C@]1(OC(F)(F)F)S(N)(=O)=O

30
C7H10ClF3N2O5S2
H -1.988 -0.953 1.807
C 1.303 -0.793 -0.534
H 2.666 -1.290 0.744
S 0.146 -1.781 -1.504
N 0.177 3.129 -1.044
Cl -2.087 1.372 0.317
H 0.852 3.546 -0.422
F 2.505 1.485 2.516
H -0.613 0.016 2.351
H -0.783 3.190 -0.735
O 1.745 -1.514 0.590
F 3.190 0.835 0.585
H -1.767 -0.363 -1.736
C -0.960 -0.673 1.588
C 2.265 1.553 1.219
O 1.978 1.721 -1.896
H -1.188 -3.485 -0.279
C 0.503 0.482 -0.143
O -3.615 -1.469 -0.361
H 2.135 -0.525 -1.179
H -0.328 -1.557 1.596
N -2.137 -3.172 -0.193
C -2.483 -1.896 -0.467
S 0.589 1.667 -1.581
C -1.366 -0.952 -0.917
O -0.387 1.265 -2.533
C -0.928 -0.001 0.220
O 0.996 1.138 1.022
F 2.436 2.825 0.849
H -2.856 -3.798 0.121

Structure: C[C@]1(Cl)[C@H](C(N)=O)S[C@H](O)[C@@]1(OC(F)(F)F)S(N)(=O)=O

30
C7H10ClF3N2O5S2
O -0.568 0.817 1.885
H 2.364 -0.555 -1.952
C 1.810 0.579 -0.498
Cl 0.586 -2.052 -1.784
O -0.249 0.640 -1.896
S -0.565 1.475 0.619
F -1.167 2.600 -2.384
O -0.775 -2.520 2.301
O 0.037 2.752 0.437
C 0.271 0.365 -0.611
C -1.502 -1.491 -0.231
H -2.341 2.343 -0.429
F -0.040 1.522 -3.852
F 0.967 2.513 -2.230
H 1.402 -0.456 3.154
O 2.488 0.364 -1.691
H 2.027 1.600 -0.203
H -2.014 -1.107 -1.110
H 0.352 -1.370 4.162
N -2.098 1.524 0.105
N 0.840 -1.279 3.288
C -0.096 1.812 -2.565
S 2.338 -0.514 0.855
H -1.939 -1.081 0.673
H -2.763 1.222 0.798
C 0.194 -1.792 2.216
H 1.207 -2.603 0.607
C -0.029 -1.139 -0.327
H -1.607 -2.570 -0.182
C 0.870 -1.596 0.847

Structure: C[C@]1(Cl)[C@H](C(N)=O)S[C@@H](O)[C@]1(OC(F)(F)F)S(N)(=O)=O